Tautomers (calculated, isolated molecules, 298.15 K, machine-learned potential, ±2 kJ/mol)

| tautomer A | tautomer B | ΔH (A to B) (kJ/mol) | ΔG (A to B) (kJ/mol) | B at equilibrium (%) |
| --- | --- | --- | --- | --- |
| CC(C)(C)c1ccc2[nH]c(CO)nc2c1 | CC(C)(C)c1ccc2nc(CO)[nH]c2c1 | -0.5 | -0.8 | 58 |
| CC(C)(C)c1cnc(-c2ccccc2)[nH]1 | CC(C)(C)c1c[nH]c(-c2ccccc2)n1 | -5.3 | -5.0 | 88 |
| CC(O)=CCC(Br)c1cccs1 | CC(=O)CCC(Br)c1cccs1 | -42.2 | -44.8 | >99 |
| C=C(O)CCC(Br)c1cccs1 | CC(=O)CCC(Br)c1cccs1 | -49.4 | -52.0 | >99 |
| CC(C)(C)C(C)(C)C=CO | CC(C)(C)C(C)(C)CC=O | -31.5 | -30.8 | >99 |
| C=C(O)OCC(O)COC(C)=O | CC(=O)OCC(O)COC(C)=O | -109.9 | -112.6 | >99 |
| C=C(O)OCC(O)COC(=C)O | CC(=O)OCC(O)COC(C)=O | -225.4 | -228.0 | >99 |
| CC(C)=C1C=CC(=N)C=C1 | C=C(C)c1ccc(N)cc1 | -68.8 | -65.0 | >99 |
| N=C(O)C1CCN(N)CC1 | NC(=O)C1CCN(N)CC1 | -47.8 | -51.0 | >99 |
| NC(O)=C1CCN(N)CC1 | NC(=O)C1CCN(N)CC1 | -98.7 | -100.9 | >99 |